# Heats of reaction, computed (gas phase, 298.15 K, from a machine-learned potential, ±0.04 eV)

reaction	type	ΔH (eV)	ΔG (eV)
CC(=O)c1ccc2cc(C)oc2c1 + CN -> CN=C(C)c1ccc2cc(C)oc2c1 + O	imine formation with methylamine	0.039	0.093
CC(=O)c1ccc2cc(C)oc2c1 + ClCl -> CC(=O)c1ccc2cc(CCl)oc2c1 + Cl	chlorination of a saturated carbon	-1.065	-1.043
CC(=O)c1ccc2cc(C)oc2c1 + NO -> CC(=NO)c1ccc2cc(C)oc2c1 + O	oxime formation	-0.401	-0.352
CC(=O)c1ccc2cc(C)oc2c1 + ClCl -> CC(=O)c1ccc2cc(C)oc2c1Cl + Cl	chlorination of the aromatic ring	-1.018	-0.990
O=[N+]([O-])OCc1cccs1 + C -> CO[N+](=O)[O-] + Cc1cccs1	exchange of groups with methane	0.144	0.029
O=[N+]([O-])OCc1cccs1 + O[N+](=O)[O-] -> O=[N+]([O-])OCc1ccc([N+](=O)[O-])s1 + O	nitration of the aromatic ring with nitric acid	-1.091	-1.025
O=[N+]([O-])OCc1cccs1 + ClCl -> O=[N+]([O-])OC(Cl)c1cccs1 + Cl	chlorination of a saturated carbon	-1.172	-1.154
O=[N+]([O-])OCc1cccs1 + ClCl -> O=[N+]([O-])OCc1cc(Cl)cs1 + Cl	chlorination of the aromatic ring	-1.174	-1.150
CC(=O)c1cc2cccc(C(C)C)c2[nH]1 + CO -> COC(C)(O)c1cc2cccc(C(C)C)c2[nH]1	addition of methanol to the carbonyl group	-0.152	0.437
CC(=O)c1cc2cccc(C(C)C)c2[nH]1 + C -> CC(=O)c1cc2cccc(C)c2[nH]1 + CCC	exchange of groups with methane	0.142	0.045
CC(=O)c1cc2cccc(C(C)C)c2[nH]1 + O[N+](=O)[O-] -> CC(=O)c1cc2ccc([N+](=O)[O-])c(C(C)C)c2[nH]1 + O	nitration of the aromatic ring with nitric acid	-1.169	-1.107
CC(=O)c1cc2cccc(C(C)C)c2[nH]1 + C#N -> CC(C)c1cccc2cc(C(C)(O)C#N)[nH]c12	addition of hydrogen cyanide to the carbonyl group	-0.156	0.349
CSc1cccc(NCC2(C)CCCCC(P(C)C)C2)c1 + O[N+](=O)[O-] -> CSc1cccc(NCC2(C)CCCCC(P(C)C)C2)c1[N+](=O)[O-] + O	nitration of the aromatic ring with nitric acid	-1.133	-1.069
CSc1cccc(NCC2(C)CCCCC(P(C)C)C2)c1 + C -> CNc1cccc(SC)c1 + CP(C)C1CCCCC(C)(C)C1	exchange of groups with methane	0.213	0.026
CSc1cccc(NCC2(C)CCCCC(P(C)C)C2)c1 + ClCl -> CSc1cccc(NCC2(C)CCCCC(P(C)C)C2)c1Cl + Cl	chlorination of the aromatic ring	-1.239	-1.228
CSc1cccc(NCC2(C)CCCCC(P(C)C)C2)c1 + ClCl -> CSc1cccc(NC(Cl)C2(C)CCCCC(P(C)C)C2)c1 + Cl	chlorination of a saturated carbon	-1.413	-1.401